**Reaction energies, calculated (isolated molecules, 298.15 K, from a machine-learned potential, ±0.6 kcal/mol)**

{"reaction": "CC(O)COP(=O)(O)O -> CC(=O)COP(=O)(O)O + [H][H]", "type": "loss of hydrogen from the alcohol", "delta_h_kcal_per_mol": 16.7}
{"reaction": "CC(O)COP(=O)(O)O + ClCl -> CC(O)C(Cl)OP(=O)(O)O + Cl", "type": "chlorination of a saturated carbon", "delta_h_kcal_per_mol": -28.2}